Relaxed molecules: calculated positions (Å); atoms in the order of the SMILES, hydrogens last

17
C3H7BN2O3S
O -2.272 -0.258 -2.289
B -1.666 0.767 -1.627
O -1.953 2.055 -1.886
N -0.690 0.323 -0.636
C 0.089 1.074 0.180
S 0.043 2.738 0.304
N 0.962 0.372 0.951
C 1.294 -0.985 0.731
C 1.659 -1.823 1.864
O 0.382 -1.964 1.235
H -2.916 0.065 -2.920
H -1.444 2.644 -1.298
H -0.646 -0.675 -0.492
H 1.522 0.927 1.574
H 1.667 -1.221 -0.259
H 2.341 -2.649 1.717
H 1.627 -1.389 2.856

Bonds of each atom but hydrogen, with their lengths:
O1: B2 1.362, H11 0.958
B2: O1 1.362, O3 1.345, N4 1.460
O3: B2 1.345, H12 0.976
N4: B2 1.460, C5 1.355, H13 1.009
C5: N4 1.355, S6 1.669, N7 1.360
S6: C5 1.669
N7: C5 1.360, C8 1.414, H14 1.005
C8: N7 1.414, C9 1.456, O10 1.430, H15 1.084
C9: C8 1.456, O10 1.430, H16 1.081, H17 1.083
O10: C8 1.430, C9 1.430

Double bond: C5=S6

SMILES: OB(O)NC(=S)N[C@H]1CO1

---

16
C5H7NO2S
O 0.070 1.059 -2.751
C 0.112 1.012 -1.554
N 1.113 0.759 -0.655
C 0.279 0.793 0.538
C 0.170 -0.516 1.261
C 0.428 -1.794 0.608
O 1.414 -1.192 1.457
C -0.904 1.191 -0.402
S -2.424 0.243 -0.447
H 2.086 0.533 -0.777
H 0.563 1.578 1.240
H -0.479 -0.508 2.131
H 0.688 -1.815 -0.442
H -0.030 -2.688 1.009
H -1.197 2.231 -0.283
H -1.893 -0.886 -0.932

Bonds of each atom but hydrogen, with their lengths:
O1: C2 1.199
C2: O1 1.199, N3 1.369, C8 1.546
N3: C2 1.369, C4 1.456, H10 1.006
C4: N3 1.456, C5 1.499, C8 1.563, H11 1.091
C5: C4 1.499, C6 1.458, O7 1.429, H12 1.085
C6: C5 1.458, O7 1.434, H13 1.082, H14 1.082
O7: C5 1.429, C6 1.434
C8: C2 1.546, C4 1.563, S9 1.792, H15 1.087
S9: C8 1.792, H16 1.339

Double bond: O1=C2

SMILES: O=C1N[C@H]([C@H]2CO2)[C@@H]1S